Reaction energies, calculated (isolated molecules, 298.15 K, from a machine-learned potential, ±3 kJ/mol):

reaction	ΔH (kJ/mol)	Gibbs energy of reaction (kJ/mol)	log10 K
NC(C(=O)NCCl)C(F)F + hydrogen chloride, Cl -> CNC(=O)C(N)C(F)F + chlorine, ClCl	122	117	-20.5
N-methylacetamide, CNC(C)=O + NCC(F)F -> CNC(=O)C(N)C(F)F + methane, C	-27	-13	2.4
CNC(=O)C(N)(Cl)C(F)F + hydrogen chloride, Cl -> CNC(=O)C(N)C(F)F + chlorine, ClCl	117	112	-19.6
methylamine, CN + NC(C(=O)O)C(F)F -> CNC(=O)C(N)C(F)F + water, O	-43	-41	7.2
CNC(=O)C(N)C(=O)O + ammonia, N -> CNC(=O)C(N)C(N)=O + water, O	-13	-14	2.5
N-methylacetamide, CNC(C)=O + NCC(N)=O -> CNC(=O)C(N)C(N)=O + methane, C	-43	-26	4.6
CC(N)C(N)=O + CNC=O -> CNC(=O)C(N)C(N)=O + methane, C	-56	-43	7.5
methylamine, CN + NC(=O)C(N)C(=O)O -> CNC(=O)C(N)C(N)=O + water, O	-40	-39	6.8
CNC(=O)C(N)C(O)CO -> CNC(=O)C(N)C1CO1 + water, O	111	62	-10.8
methyloxirane, CC1CO1 + CNC(=O)CN -> CNC(=O)C(N)C1CO1 + methane, C	-24	-12	2.2
CNC(=O)C(N)C1(Cl)CO1 + hydrogen chloride, Cl -> CNC(=O)C(N)C1CO1 + chlorine, ClCl	132	129	-22.7
methylamine, CN + NC(C(=O)O)C1CO1 -> CNC(=O)C(N)C1CO1 + water, O	-39	-38	6.6